Reaction thermochemistry, computed (isolated molecules, 298.15 K, from a machine-learned potential, ±3 kJ/mol)

reaction	type	heat of reaction (kJ/mol)	Gibbs energy of reaction (kJ/mol)
Nc1cc(Br)ccn1 + chlorine, ClCl -> Nc1nccc(Br)c1Cl + hydrogen chloride, Cl	chlorination of the aromatic ring	-116.7	-113.9
N#CC1NCCCS1 + chlorine, ClCl -> N#CC1NCC(Cl)CS1 + hydrogen chloride, Cl	chlorination of a saturated carbon	-132.0	-129.2
OCC1CCN(Cl)C1 -> O=CC1CCN(Cl)C1 + hydrogen, [H][H]	loss of hydrogen from the alcohol	80.7	40.9